## Conformers, calculated (gas phase, atoms numbered as in the SMILES, hydrogens last, machine-learned potential, ±0.004 eV)

### CC(=O)O[C@@H]1C[C@H]([N+](=O)[O-])OC1=O

conformer,shape,energy above the lowest (eV)
1,C1-C2-O4-C5 -179°; C2-O4-C5-C6 -81°; C6-C7-N8-O9 79°,0.000
2,C1-C2-O4-C5 177°; C2-O4-C5-C6 66°; C6-C7-N8-O9 49°,0.040
3,C1-C2-O4-C5 -178°; C2-O4-C5-C6 -81°; C6-C7-N8-O9 100°,0.060
4,C1-C2-O4-C5 -175°; C2-O4-C5-C6 -149°; C6-C7-N8-O9 98°,0.074

### CC(=O)O[C@@H]1C[C@@H](c2ccccc2)C(=O)O1

conformer,shape,energy above the lowest (eV)
1,C1-C2-O4-C5 -175°; C2-O4-C5-C6 -161°; C6-C7-C8-C9 74°,0.000
2,C1-C2-O4-C5 -176°; C2-O4-C5-C6 -85°; C6-C7-C8-C9 -104°,0.016
3,C1-C2-O4-C5 -178°; C2-O4-C5-C6 -85°; C6-C7-C8-C9 68°,0.016
4,C1-C2-O4-C5 -176°; C2-O4-C5-C6 -162°; C6-C7-C8-C9 -9°,0.024

### CC(C)(C)[C@@H]1C[C@@H](Br)OC1=O

conformer,shape,energy above the lowest (eV)
1,C1-C2-C5-C6 -171°,0.000
2,C1-C2-C5-C6 -65°,0.122

### CC(C)(C)[C@@H]1C[C@H](Br)OC1=O

conformer,shape,energy above the lowest (eV)
1,C1-C2-C5-C6 -52°,0.000
2,C1-C2-C5-C6 -176°,0.017

### CC(C)(C)[C@@H]1C[C@@H](C#N)C(=O)O1

conformer,shape,energy above the lowest (eV)
1,C1-C2-C5-C6 61°,0.000
2,C1-C2-C5-C6 -68°,0.025

### CC(C)(C)[C@@H]1C[C@H](C#N)C(=O)O1

conformer,shape,energy above the lowest (eV)
1,C1-C2-C5-C6 -178°,0.000
2,C1-C2-C5-C6 176°,0.050